## Calculated bonds broken and formed (gas phase, 298.15 K, bond dissociation enthalpies in kJ/mol, machine-learned potential, ±2 kJ/mol)

COCCP(=O)(O)O + N (ammonia) → CN (methylamine) + O=P(O)(O)CCO
Broken: C-O in COCCP(=O)(O)O 359.3, N-H in N (ammonia) 448.6
Formed: C-N in CN (methylamine) 352.4, O-H in O=P(O)(O)CCO 446.5
ΔH = 807.9 - 798.9 = 9.0 kJ/mol